Electron affinities of radicals (calculated, isolated molecules, 298.15 K, ±2 kJ/mol)

radical: anion | electron affinity (kJ/mol)
- [C]#Cc1ccc(C)cn1: [C-]#Cc1ccc(C)cn1 | 316
- [C]#Cc1ccc(C=O)nc1: [C-]#Cc1ccc(C=O)nc1 | 367
- [C]#Cc1ccc(CC)nc1: [C-]#Cc1ccc(CC)nc1 | 321
- [C]#Cc1ccc(CN)cn1: [C-]#Cc1ccc(CN)cn1 | 324
- C#Cc1ccc(C[NH])cn1: C#Cc1ccc(C[NH-])cn1 | 135